Bonds broken and formed (computed, isolated molecules, 298.15 K, bond dissociation enthalpies in kcal/mol, ±0.5 kcal/mol):

CC(O)CBr + O → CO + OCCBr
Broken: C-C in CC(O)CBr 84.4, O-H in O 118.6
Formed: C-O in CO 91.8, C-H in OCCBr 92.0
ΔH = 203.0 - 183.8 = 19.2 kcal/mol

CC(O)CC(F)(F)F + CCl → CCC(O)CC(F)(F)F + Cl
Broken: C-H in CC(O)CC(F)(F)F 103.6, C-Cl in CCl 83.6
Formed: C-C in CCC(O)CC(F)(F)F 91.6, H-Cl in Cl 103.0
ΔH = 187.2 - 194.6 = -7.4 kcal/mol